**Reaction thermochemistry, computed (gas phase, 298.15 K, ±0.7 kcal/mol)**

| reaction | type | reaction enthalpy (kcal/mol) |
| --- | --- | --- |
| NCc1nnsc1Cl + hydrogen chloride, Cl -> NCc1csnn1 + chlorine, ClCl | reverse of the chlorination of the aromatic ring | 23.3 |
| methylamine, CN + Cc1csnn1 -> NCc1csnn1 + methane, C | reverse of the exchange of groups with methane | -4.1 |
| NCc1nnsc1[N+](=O)[O-] + water, O -> NCc1csnn1 + nitric acid, O[N+](=O)[O-] | reverse of the nitration of the aromatic ring with nitric acid | 20.0 |
| NC(Cl)c1csnn1 + hydrogen chloride, Cl -> NCc1csnn1 + chlorine, ClCl | reverse of the chlorination of a saturated carbon | 32.6 |
| C=CC=NC(C)=O + acetaldehyde, CC=O -> C=CC=NC(=O)CC=O + methane, C | reverse of the exchange of groups with methane | -0.4 |
| O=CCC(=O)N=CCCO -> C=CC=NC(=O)CC=O + water, O | reverse of the addition of water to the C=C bond | 7.8 |
| CC(Br)C=NC(=O)CC=O -> C=CC=NC(=O)CC=O + hydrogen bromide, Br | reverse of the addition of hydrogen bromide to the C=C bond | 14.8 |
| C=CC=NC(=O)CC + formaldehyde, C=O -> C=CC=NC(=O)CC=O + methane, C | reverse of the exchange of groups with methane | -8.4 |
| Nc1cnc(Cl)nc1Cl + hydrogen chloride, Cl -> Nc1cnc(Cl)nc1 + chlorine, ClCl | reverse of the chlorination of the aromatic ring | 31.6 |
| Nc1cnc(Cl)nc1[N+](=O)[O-] + water, O -> Nc1cnc(Cl)nc1 + nitric acid, O[N+](=O)[O-] | reverse of the nitration of the aromatic ring with nitric acid | 27.9 |
| Nc1ccc(-c2cccc([N+](=O)[O-])c2)s1 + water, O -> Nc1ccc(-c2ccccc2)s1 + nitric acid, O[N+](=O)[O-] | reverse of the nitration of the aromatic ring with nitric acid | 30.9 |
| Nc1cc([N+](=O)[O-])c(-c2ccccc2)s1 + water, O -> Nc1ccc(-c2ccccc2)s1 + nitric acid, O[N+](=O)[O-] | reverse of the nitration of the aromatic ring with nitric acid | 26.5 |
| Nc1ccc(-c2ccc(Cl)cc2)s1 + hydrogen chloride, Cl -> Nc1ccc(-c2ccccc2)s1 + chlorine, ClCl | reverse of the chlorination of the aromatic ring | 29.5 |
| Nc1cc(Cl)c(-c2ccccc2)s1 + hydrogen chloride, Cl -> Nc1ccc(-c2ccccc2)s1 + chlorine, ClCl | reverse of the chlorination of the aromatic ring | 27.5 |
| N#CC1CN([N+](=O)[O-])CC1Cl + hydrogen chloride, Cl -> N#CC1CCN([N+](=O)[O-])C1 + chlorine, ClCl | reverse of the chlorination of a saturated carbon | 26.7 |
| NC(=O)C1CCN([N+](=O)[O-])C1 -> N#CC1CCN([N+](=O)[O-])C1 + water, O | reverse of the addition of water to the C≡N bond | 19.3 |
| hydrogen cyanide, C#N + CC1CCN([N+](=O)[O-])C1 -> N#CC1CCN([N+](=O)[O-])C1 + methane, C | reverse of the exchange of groups with methane | -5.7 |
| N#CC1(Cl)CCN([N+](=O)[O-])C1 + hydrogen chloride, Cl -> N#CC1CCN([N+](=O)[O-])C1 + chlorine, ClCl | reverse of the chlorination of a saturated carbon | 25.3 |
| CC(=O)Nc1nc(CN)c([N+](=O)[O-])[nH]1 + water, O -> CC(=O)Nc1nc(CN)c[nH]1 + nitric acid, O[N+](=O)[O-] | reverse of the nitration of the aromatic ring with nitric acid | 28.6 |
| ethane, CC + NCc1c[nH]c(NC=O)n1 -> CC(=O)Nc1nc(CN)c[nH]1 + methane, C | reverse of the exchange of groups with methane | -9.5 |
| NCc1c[nH]c(NC(=O)CCl)n1 + hydrogen chloride, Cl -> CC(=O)Nc1nc(CN)c[nH]1 + chlorine, ClCl | reverse of the chlorination of a saturated carbon | 25.0 |
| acetic acid, CC(=O)O + NCc1c[nH]c(N)n1 -> CC(=O)Nc1nc(CN)c[nH]1 + water, O | reverse of the hydrolysis of the C(=O)-N bond | -6.5 |
| CC(C)(CCl)c1ccc2cccc(CN)c2c1 + hydrogen chloride, Cl -> CC(C)(C)c1ccc2cccc(CN)c2c1 + chlorine, ClCl | reverse of the chlorination of a saturated carbon | 28.6 |
| isobutane, CC(C)C + Cc1ccc2cccc(CN)c2c1 -> CC(C)(C)c1ccc2cccc(CN)c2c1 + methane, C | reverse of the exchange of groups with methane | -3.3 |
| CC(C)(C)c1ccc2cccc(C(N)Cl)c2c1 + hydrogen chloride, Cl -> CC(C)(C)c1ccc2cccc(CN)c2c1 + chlorine, ClCl | reverse of the chlorination of a saturated carbon | 33.2 |
| CC(C)(C)c1ccc2cc(Cl)cc(CN)c2c1 + hydrogen chloride, Cl -> CC(C)(C)c1ccc2cccc(CN)c2c1 + chlorine, ClCl | reverse of the chlorination of the aromatic ring | 29.7 |
| Sc1nc(Cl)c[nH]1 + hydrogen bromide, Br -> Sc1nc(Br)c[nH]1 + hydrogen chloride, Cl | reverse of the exchange of bromine for chlorine | -0.9 |
| O=[N+]([O-])c1[nH]c(S)nc1Br + water, O -> Sc1nc(Br)c[nH]1 + nitric acid, O[N+](=O)[O-] | reverse of the nitration of the aromatic ring with nitric acid | 25.7 |
| Sc1nc(Br)c(Cl)[nH]1 + hydrogen chloride, Cl -> Sc1nc(Br)c[nH]1 + chlorine, ClCl | reverse of the chlorination of the aromatic ring | 25.1 |